**Bonds broken and formed, calculated (isolated molecules, 298.15 K, bond dissociation enthalpies in kJ/mol, ±3 kJ/mol)**

C=CC(OCC=CC#CC)S(C)(=O)=O + ClCl -> CC#CCl + C=CC(OCC=CCl)S(C)(=O)=O; broken C-C in C=CC(OCC=CC#CC)S(C)(=O)=O 581.4, Cl-Cl in ClCl 242.0; formed C-Cl in CC#CCl 458.8, C-Cl in C=CC(OCC=CCl)S(C)(=O)=O 396.6; ΔH 823.4 - 855.4 = -32.0 kJ/mol